Electron affinities of radicals (calculated, isolated molecules, 298.15 K, ±0.02 eV)

radical	anion	electron affinity (eV)
[CH2]S(=O)C=CC=C	C=CC=CS([CH2-])=O	1.881
C=C=C[CH]C=O	C=C=C[CH-]C=O	1.913
CC(=O)[CH]OC(=O)c1cccc(F)c1	CC(=O)[CH-]OC(=O)c1cccc(F)c1	2.145
[CH2]C(=O)COC(=O)c1cccc(F)c1	[CH2-]C(=O)COC(=O)c1cccc(F)c1	2.285
[CH2]C(=O)c1cnccc1C(C)(C)C	[CH2-]C(=O)c1cnccc1C(C)(C)C	2.404
COC(=O)[CH]NS(=O)(=O)CC(N)=O	COC(=O)[CH-]NS(=O)(=O)CC(N)=O	2.428
[CH2]S(=O)(=O)c1csc(CO)n1	[CH2-]S(=O)(=O)c1csc(CO)n1	2.627
[CH2]C(=O)OCC(=O)C(=O)C[SiH3]	[CH2-]C(=O)OCC(=O)C(=O)C[SiH3]	2.687
CS(=O)(=O)c1csc(C[O])n1	CS(=O)(=O)c1csc(C[O-])n1	3.019
COC(=O)CNS(=O)(=O)[CH]C(N)=O	COC(=O)CNS(=O)(=O)[CH-]C(N)=O	3.039
CC(=O)OCC(=O)C(=O)[CH][SiH3]	CC(=O)OCC(=O)C(=O)[CH-][SiH3]	3.070
[S]c1cnc(Cl)cn1	[S-]c1cnc(Cl)cn1	3.100
[C]#CCC=CCSC	[C-]#CCC=CCSC	3.103
CC1([N]C(=O)Nc2nc(Br)ncc2Cl)CCCCN1	CC1([N-]C(=O)Nc2nc(Br)ncc2Cl)CCCCN1	3.405
COC(=O)C[N]S(=O)(=O)CC(N)=O	COC(=O)C[N-]S(=O)(=O)CC(N)=O	3.719
COC(=O)CNS(=O)(=O)CC([NH])=O	COC(=O)CNS(=O)(=O)CC([NH-])=O	3.804
CC1(NC(=O)[N]c2nc(Br)ncc2Cl)CCCCN1	CC1(NC(=O)[N-]c2nc(Br)ncc2Cl)CCCCN1	3.881